Bond strengths of CC(=O)COC(=O)CNC(C)=O (computed, gas phase, 298.15 K, some bonds left out, ±2 kJ/mol)

bond	radicals formed	bond dissociation enthalpy (kJ/mol)
C-C	acetyl radical (C[C]=O) + [CH2]OC(=O)CNC(C)=O	343
C-O	[CH2]C(C)=O + CC(=O)NCC([O])=O	352
C-H	CC(=O)COC(=O)[CH]NC(C)=O + hydrogen atom ([H])	352
C-C	methyl radical ([CH3]) + CC(=O)NCC(=O)OC[C]=O	359
C-C	CC(=O)CO[C]=O + [CH2]NC(C)=O	372
C-C	CC(=O)COC(=O)CN[C]=O + methyl radical ([CH3])	373
C-H	CC(=O)[CH]OC(=O)CNC(C)=O + hydrogen atom ([H])	385
C-N	[CH2]C(=O)OCC(C)=O + CC([NH])=O	385
C-N	CC(=O)COC(=O)C[NH] + acetyl radical (C[C]=O)	404
C-H	[CH2]C(=O)COC(=O)CNC(C)=O + hydrogen atom ([H])	404
C-H	[CH2]C(=O)NCC(=O)OCC(C)=O + hydrogen atom ([H])	412
C-O	CC(=O)C[O] + CC(=O)NC[C]=O	421